Conformers, computed (gas phase, atoms numbered as in the SMILES, hydrogens last, machine-learned potential, ±0.004 eV)

**C[C@H](CN)[C@@H]1CCc2nccnc21**

conformer: shape | ΔE (eV)
- 1: C1-C2-C3-N4 177°; C2-C3-N4-H20 176°; C1-C2-C5-C6 62° | 0.000
- 2: C1-C2-C3-N4 -70°; C2-C3-N4-H20 -69°; C1-C2-C5-C6 -74° | 0.014
- 3: C1-C2-C3-N4 61°; C2-C3-N4-H20 -63°; C1-C2-C5-C6 58° | 0.039
- 4: C1-C2-C3-N4 176°; C2-C3-N4-H20 -167°; C1-C2-C5-C6 63° | 0.045
- 5: C1-C2-C3-N4 62°; C2-C3-N4-H20 172°; C1-C2-C5-C6 60° | 0.052

**C[C@H](CN)[C@H]1N[C@@](F)(CN)CC[C@@H]2CC[C@H](NCF)C[C@@H]21**

- 1: C1-C2-C3-N4 67°; C2-C3-N4-H28 171°; C1-C2-C5-N6 70°; N6-C7-C9-N10 55°; C7-C9-N10-H34 -65°; C12 on C13 axial; N17 on C16 equatorial; C5 on C21 equatorial | 0.000
- 2: C1-C2-C3-N4 -75°; C2-C3-N4-H28 -65°; C1-C2-C5-N6 179°; N6-C7-C9-N10 59°; C7-C9-N10-H34 89°; C12 on C13 axial; N17 on C16 equatorial; C5 on C21 equatorial | 0.018
- 3: C1-C2-C3-N4 76°; C2-C3-N4-H28 73°; C1-C2-C5-N6 -73°; N6-C7-C9-N10 64°; C7-C9-N10-H34 -60° | 0.042
- 4: C1-C2-C3-N4 -48°; C2-C3-N4-H28 155°; C1-C2-C5-N6 -62°; N6-C7-C9-N10 -60°; C7-C9-N10-H34 -66°; C12 on C13 axial; N17 on C16 equatorial; C5 on C21 equatorial | 0.051
- 5: C1-C2-C3-N4 -171°; C2-C3-N4-H28 -179°; C1-C2-C5-N6 79°; N6-C7-C9-N10 -57°; C7-C9-N10-H34 59° | 0.053

**C[C@H](CN)[C@H]1N[C@@](F)(CN)CC[C@@H]2CC[C@@H](NCF)C[C@H]21**

- 1: C1-C2-C3-N4 65°; C2-C3-N4-H28 60°; C1-C2-C5-N6 -177°; N6-C7-C9-N10 -56°; C7-C9-N10-H34 171°; C12 on C13 equatorial; N17 on C16 equatorial; C5 on C21 equatorial; hydrogen bond N6-H···N10 2.24 Å | 0.000
- 2: C1-C2-C3-N4 -48°; C2-C3-N4-H28 -173°; C1-C2-C5-N6 86°; N6-C7-C9-N10 -175°; C7-C9-N10-H34 52°; C12 on C13 equatorial; N17 on C16 equatorial; C5 on C21 equatorial; hydrogen bond N6-H···N4 2.03 Å | 0.051
- 3: C1-C2-C3-N4 -48°; C2-C3-N4-H28 -172°; C1-C2-C5-N6 86°; N6-C7-C9-N10 -175°; C7-C9-N10-H34 -66°; C12 on C13 equatorial; N17 on C16 equatorial; C5 on C21 equatorial; hydrogen bond N6-H···N4 2.03 Å | 0.066
- 4: C1-C2-C3-N4 154°; C2-C3-N4-H28 -72°; C1-C2-C5-N6 176°; N6-C7-C9-N10 63°; C7-C9-N10-H34 -61°; C12 on C13 equatorial; N17 on C16 equatorial; C5 on C21 equatorial; hydrogen bond N6-H···N4 2.02 Å | 0.118
- 5: C1-C2-C3-N4 -54°; C2-C3-N4-H28 61°; C1-C2-C5-N6 -58°; N6-C7-C9-N10 -176°; C7-C9-N10-H34 -66°; C12 on C13 equatorial; N17 on C16 equatorial; C5 on C21 equatorial | 0.309